## Geometry (calculated, isolated molecules, Å, at the energy minimum)

### CN(C)NC(=O)NCF, C4H10FN3O

Rotational constants (GHz): 2.720, 0.919, 0.819

19
CN(C)NC(=O)NCF C4H10FN3O
H 1.4839 0.7097 -1.1723
C 0.6088 1.2512 2.0118
C -1.0354 -2.4994 -1.2604
N -0.7408 -1.4304 -0.3931
H 0.0971 -1.4434 0.1651
H -0.1411 0.7926 2.6491
N 0.5485 0.6409 0.6921
O -2.2144 0.0233 -1.3712
H 0.4296 2.3334 1.9715
H 1.5967 1.0782 2.4332
F -0.1601 -2.5259 -2.3469
C -1.2891 -0.1913 -0.6166
H -0.9739 1.7363 -0.1848
N -0.7429 0.8127 0.1644
C 1.5476 1.2065 -0.2070
H -2.0385 -2.3725 -1.6525
H 2.5376 1.0406 0.2124
H -0.9145 -3.4481 -0.7461
H 1.4009 2.2855 -0.3489

### O=[N+]([O-])c1ccc2ccc([N+](=O)[O-])nc2c1, C9H5N3O4

Rotational constants (GHz): 1.377, 0.279, 0.232

21
O=[N+]([O-])c1ccc2ccc([N+](=O)[O-])nc2c1 C9H5N3O4
C -0.4940 0.2348 -0.8125
C -1.7855 -1.7941 -0.7870
C 1.1488 0.5836 0.9702
H -1.9990 -0.2830 -2.2784
H 1.6411 0.2447 1.8679
H -0.6265 1.8238 -2.2693
N -1.3739 -3.4211 1.0446
N 2.4936 2.6210 1.0137
O -2.2480 -4.0972 0.5156
C 0.1527 -0.2158 0.3647
O 3.0261 2.2036 2.0285
H -2.5297 -2.4707 -1.1715
H 1.1328 3.2078 -1.1860
C -0.1306 1.4840 -1.3708
O -0.7526 -3.7151 2.0424
C -1.0646 -2.1197 0.3793
C -1.4861 -0.5986 -1.3802
N -0.1492 -1.4074 0.9506
C 0.8359 2.2536 -0.7819
C 1.4595 1.7801 0.3891
O 2.7492 3.6857 0.4707

### COC(=O)c1ccccc1C#N, C9H7NO2

Rotational constants (GHz): 1.479, 0.834, 0.535

19
COC(=O)c1ccccc1C#N C9H7NO2
H -0.6329 -3.8827 -1.0509
C 0.2904 -0.3081 0.1351
C 1.1009 -1.3951 0.4546
C -1.7869 0.5107 -1.0196
H 1.9866 -1.2053 1.0424
C -0.3716 -2.8883 -0.7196
H 0.3656 3.3224 1.8245
C -1.1902 -1.8181 -1.0471
H -0.4421 3.9856 0.3727
C 0.7781 -2.6766 0.0327
C 0.7407 1.0209 0.6497
C 0.3246 3.3139 0.7391
N -2.5914 1.2562 -1.3907
C -0.8697 -0.5235 -0.6265
O 1.7235 1.1664 1.3335
H -2.0871 -1.9682 -1.6297
H 1.4204 -3.5061 0.2896
O -0.0581 2.0148 0.2705
H 1.2991 3.5810 0.3398

### O=C(O)C/C=C/C=C/C=C/Cl, C8H9ClO2

Rotational constants (GHz): 5.426, 0.187, 0.184

20
O=C(O)C/C=C/C=C/C=C/Cl C8H9ClO2
H -0.2343 -4.4583 -2.0357
H -1.7783 4.3428 2.9315
O -1.8067 4.0520 2.0112
C 0.2874 -2.0044 -0.9789
H 2.1849 -3.0513 -0.7541
C 0.7645 -4.2958 -1.6595
H -1.2254 0.1938 -0.6493
H 1.6736 -0.7426 -0.0274
C -0.2159 0.2971 -0.2631
H 1.1529 1.5484 0.7210
C -0.8265 3.1347 1.8746
C 1.1674 -3.1434 -1.1140
H -0.4066 3.4642 -0.1498
O -0.1104 2.8077 2.7821
C 0.6627 -0.8433 -0.4085
H -1.7635 2.3960 0.1181
Cl 1.8003 -5.6610 -1.8184
C -0.7539 2.6236 0.4585
H -0.7247 -2.1069 -1.3562
C 0.1525 1.4468 0.3180

### O=C(O)C/C=C/C=C\C=C/Cl, C8H9ClO2

Rotational constants (GHz): 3.853, 0.223, 0.218

20
O=C(O)C/C=C/C=C\C=C/Cl C8H9ClO2
H 4.4309 -1.9701 -0.9089
H -1.4196 1.5312 0.9406
O -4.4701 -0.4115 -0.9700
H 3.0704 0.5008 1.6125
C 2.8647 -0.7656 -0.1216
C -1.2011 0.8600 0.1186
C 4.1052 -1.2678 -0.1593
H -5.2335 -0.6790 -0.4425
C 2.3683 0.1757 0.8571
C 1.1108 0.6663 0.9003
C -2.3227 0.5496 -0.8147
H 0.2256 -0.3368 -0.8286
Cl 5.3374 -0.8628 0.9769
O -3.7469 0.1027 1.0873
H -2.0347 -0.1950 -1.5560
H -2.6266 1.4390 -1.3748
C -3.5574 0.0653 -0.0983
H 2.2002 -1.1134 -0.9012
C 0.0305 0.3478 -0.0112
H 0.8686 1.3635 1.6936

### O=S(=O)(Nc1nc(F)c(Cl)cc1B(O)O)c1cnnnc1, C8H6BClFN5O4S

Rotational constants (GHz): 0.346, 0.198, 0.145

27
O=S(=O)(Nc1nc(F)c(Cl)cc1B(O)O)c1cnnnc1 C8H6BClFN5O4S
C 2.2332 -2.2366 0.3011
N 2.6292 -2.9885 1.3320
O -2.9926 0.7867 -1.1485
O -3.2266 3.0108 -0.5074
B -2.4542 1.8940 -0.5577
O -0.4365 -2.2912 -2.4316
C -0.4913 2.8112 0.8336
F 2.7685 1.5051 1.4837
C 0.7923 2.7501 1.3479
H 2.9106 -1.4644 -0.0307
N 0.6700 -4.2140 1.2347
Cl 1.4318 3.9861 2.3501
N -0.5285 -0.3579 -0.9940
H -2.8094 3.7888 -0.1400
H -0.7065 -3.7591 -0.2284
N 1.8405 -3.9471 1.7899
O 1.5994 -0.8701 -2.2425
C 1.5396 1.6266 1.0169
C 0.2489 -3.4856 0.1970
H -1.4926 -0.3947 -1.3039
H -3.8767 0.9409 -1.4899
C -0.1263 0.7231 -0.2241
N 1.1084 0.6443 0.2706
H -1.0921 3.6729 1.0945
C -1.0032 1.7991 0.0193
S 0.4559 -1.4840 -1.6704
C 1.0081 -2.4465 -0.3022